Proton affinities, computed (gas phase, 298.15 K, from a machine-learned potential, ±0.5 kcal/mol)

**CC(=O)CCCCO**

ion formed	atom	proton affinity (kcal/mol)
CC(=[OH+])CCCCO	O	214.7

**CC(=O)CCCCc1ccccc1**

ion formed	atom	proton affinity (kcal/mol)
CC(=[OH+])CCCCc1ccccc1	O	208.7

**CC(=O)CCCCl**

ion formed	atom	proton affinity (kcal/mol)
CC(=[OH+])CCCCl	O	201.1